Bond lengths and angles of C#CN(C(F)(F)F)[C@]1(Cc2nnns2)[C@@H](NN)[C@@]1(CC)SC (calculated, isolated molecules, atoms numbered as in the SMILES, hydrogens last)

bond	length (Å)
C1#C2	1.204
C2-N3	1.355
N3-C4	1.413
C4-F5	1.326
C4-F6	1.325
C4-F7	1.348
N3-C8	1.455
C8-C9	1.519
C9-C10	1.499
C10:N11	1.314
N11:N12	1.351
N12:N13	1.280
N13:S14	1.674
C8-C15	1.498
C15-N16	1.429
N16-N17	1.433
C15-C18	1.515
C18-C19	1.517
C19-C20	1.522
C18-S21	1.788
S21-C22	1.807
C18-C8	1.533
S14:C10	1.693

angle	value (degrees)
C1-C2-N3	178.4
C2-N3-C4	116.1
C2-N3-C8	118.5
C4-N3-C8	118.8
N3-C4-F5	109.9
N3-C4-F6	110.9
N3-C4-F7	113.3
F5-C4-F6	109.3
F5-C4-F7	106.7
F6-C4-F7	106.6
N3-C8-C9	114.5
N3-C8-C15	115.2
N3-C8-C18	116.9
C9-C8-C15	118.7